Deprotonation enthalpies (calculated, isolated molecules, 298.15 K, from a machine-learned potential, ±2 kJ/mol)

C=CCOC(=O)C(O)S:

ion formed: atom; deprotonation enthalpy (kJ/mol)
C=CCOC(=O)C(O)[S-]: S; 1414.2
C=CCOC(=O)[C-](O)S: C; 1503.1

CC(O)C(=O)OCCO:

C[C-](O)C(=O)OCCO: C; 1499.4
CC([O-])C(=O)OCCO: O; 1523.5

CC(O)C(=O)OCO:

C[C-](O)C(=O)OCO: C; 1510.4
CC([O-])C(=O)OCO: O; 1537.4

CC(O)C(=O)OCS:

CC(O)C(=O)OC[S-]: S; 1424.7
C[C-](O)C(=O)OCS: C; 1518.7
CC([O-])C(=O)OCS: O; 1522.0

CCC(O)C(=O)OCF:

CC[C-](O)C(=O)OCF: C; 1511.3
CCC([O-])C(=O)OCF: O; 1520.6

CCC(O)C(=O)OCS:

CCC(O)C(=O)OC[S-]: S; 1422.1
CC[C-](O)C(=O)OCS: C; 1518.4
CCC([O-])C(=O)OCS: O; 1533.6

CCCOC(=O)C(O)S:

CCCOC(=O)C(O)[S-]: S; 1414.2
CCCOC(=O)[C-](O)S: C; 1512.6

CCOC(=O)C(C)O:

CCOC(=O)C(C)[O-]: O; 1541.2
CCOC(=O)[C-](C)O: C; 1555.9